Calculated vibrations (isolated molecules, harmonic)

O=CC=C=CCc1ccccc1, C11H10O:

Frequencies (harmonic, cm-1): 14, 24, 82, 110, 143, 198, 237, 312, 335, 409, 453, 475, 538, 568, 602, 629, 709, 745, 762, 837, 858, 896, 918, 928, 987, 1006, 1013, 1018, 1026, 1050, 1099, 1105, 1135, 1172, 1194, 1199, 1229, 1263, 1317, 1337, 1363, 1390, 1449, 1484, 1491, 1533, 1634, 1654, 1748, 2005, 2943, 3050, 3103, 3154, 3169, 3171, 3180, 3188, 3197, 3209
Zero-point energy: 110.1 kcal/mol
Entropy at 298.15 K (vibrations below 60 cm^-1 counted as 60): 438.4 J/(mol K)
Rotational constants (GHz): 2.142, 0.399, 0.346

O=CC/C=N/CF, C4H6FNO:

Frequencies (harmonic, cm-1): 52, 96, 128, 218, 255, 300, 394, 650, 693, 728, 895, 932, 1012, 1038, 1091, 1113, 1138, 1236, 1294, 1334, 1400, 1415, 1424, 1450, 1505, 1739, 1783, 2938, 3027, 3074, 3090, 3122, 3129
Zero-point energy: 62.5 kcal/mol
Entropy at 298.15 K (vibrations below 60 cm^-1 counted as 60): 362.3 J/(mol K)
Rotational constants (GHz): 6.183, 1.266, 1.129

C=C(C)/C=C\C(=O)C[N+](=O)[O-], C7H9NO3:

Frequencies (harmonic, cm-1): 32, 61, 65, 103, 137, 151, 183, 234, 281, 381, 413, 430, 460, 490, 605, 626, 671, 732, 767, 787, 815, 880, 934, 956, 981, 992, 1009, 1036, 1075, 1174, 1224, 1261, 1285, 1323, 1410, 1416, 1430, 1448, 1452, 1488, 1502, 1610, 1666, 1681, 1755, 3037, 3105, 3118, 3137, 3142, 3146, 3189, 3194, 3234
Zero-point energy: 96.8 kcal/mol
Entropy at 298.15 K (vibrations below 60 cm^-1 counted as 60): 445.1 J/(mol K)
Rotational constants (GHz): 1.363, 1.039, 0.755

Nc1ccccc1, C6H7N:

Frequencies (harmonic, cm-1): 221, 275, 378, 414, 502, 532, 629, 631, 702, 766, 832, 834, 895, 975, 993, 1016, 1048, 1071, 1137, 1171, 1196, 1304, 1340, 1372, 1505, 1538, 1641, 1652, 1670, 3170, 3171, 3188, 3195, 3212, 3567, 3669
Zero-point energy: 73.5 kcal/mol
Entropy at 298.15 K (vibrations below 60 cm^-1 counted as 60): 316.6 J/(mol K)
Rotational constants (GHz): 5.662, 2.611, 1.790

N#Cc1cocc1Cl, C5H2ClNO:

Frequencies (harmonic, cm-1): 114, 160, 248, 289, 454, 485, 580, 597, 605, 647, 777, 826, 887, 1079, 1099, 1200, 1246, 1302, 1381, 1567, 1614, 2296, 3295, 3305
Zero-point energy: 37.2 kcal/mol
Entropy at 298.15 K (vibrations below 60 cm^-1 counted as 60): 344.3 J/(mol K)
Rotational constants (GHz): 2.033, 1.938, 0.992

Cc1ccc(C(F)F)[nH]1, C6H7F2N:

Frequencies (harmonic, cm-1): 32, 100, 116, 154, 238, 337, 398, 437, 491, 583, 638, 654, 696, 787, 798, 857, 985, 1004, 1030, 1053, 1058, 1067, 1105, 1213, 1277, 1315, 1362, 1396, 1421, 1448, 1482, 1493, 1516, 1569, 1648, 3040, 3101, 3124, 3140, 3248, 3261, 3671
Zero-point energy: 77.7 kcal/mol
Entropy at 298.15 K (vibrations below 60 cm^-1 counted as 60): 383.8 J/(mol K)
Rotational constants (GHz): 3.448, 0.997, 0.901